**Proton affinities, computed (isolated molecules, 298.15 K, ±0.5 kcal/mol)**

C1NC2CSOC2N1:

ion formed: atom; proton affinity (kcal/mol)
C1NC2CSOC2[NH2+]1: N; 219.3
C1NC2OSCC2[NH2+]1: N; 218.6

C[Si](C)(C)CC(O)C(O)c1ccc([N+](=O)[O-])cc1:

C[Si](C)(C)CC([OH2+])C(O)c1ccc([N+](=O)[O-])cc1: O; 196.1
C[Si](C)(C)CC(O)C([OH2+])c1ccc([N+](=O)[O-])cc1: O; 195.1

NC1CCN(C(=O)O)CC1:

[NH3+]C1CCN(C(=O)O)CC1: N; 217.6
NC1CCN(C(O)=[OH+])CC1: O; 211.4

NS(=O)(=O)C1OCCCC1NC(=O)Nc1cccc2c1CCCC2:

NS(=O)(=O)C1OCCCC1NC(=[OH+])Nc1cccc2c1CCCC2: O; 226.6

C=CC1=NCCO1:

C=CC1=[NH+]CCO1: N; 225.2
C=CC1=NCC[OH+]1: O; 182.3

CN(C)CCc1cccc(N(C)C)c1:

CN(C)c1cccc(CC[NH+](C)C)c1: N; 239.7
CN(C)CCc1cccc([NH+](C)C)c1: N; 230.4